Bonds broken and formed, computed (isolated molecules, 298.15 K, bond dissociation enthalpies in kJ/mol, ±2 kJ/mol)

c1cc(C2CO2)sc1C1CCC1 + hydrogen bromide (Br) → bromooxirane (BrC1CO1) + 2-cyclobutylthiophene (c1csc(C2CCC2)c1); broken C-C in c1cc(C2CO2)sc1C1CCC1 473.1, Br-H in hydrogen bromide (Br) 364.7; formed C-Br in bromooxirane (BrC1CO1) 310.6, C-H in 2-cyclobutylthiophene (c1csc(C2CCC2)c1) 491.3; ΔH 837.8 - 801.9 = 35.9 kJ/mol

COCNC(=O)c1cccc(C(C)C)c1 + chlorine (ClCl) → COCNC(=O)c1cccc(C(C)(C)Cl)c1 + hydrogen chloride (Cl); broken C-H in COCNC(=O)c1cccc(C(C)C)c1 363.4, Cl-Cl in chlorine (ClCl) 242.0; formed C-Cl in COCNC(=O)c1cccc(C(C)(C)Cl)c1 304.1, H-Cl in hydrogen chloride (Cl) 431.1; ΔH 605.4 - 735.2 = -129.8 kJ/mol

CCC1CCC(C(C)C)CC1 + hydrogen ([H][H]) → ethylcyclohexane (CCC1CCCCC1) + propane (CCC); broken C-C in CCC1CCC(C(C)C)CC1 357.9, H-H in hydrogen ([H][H]) 435.4; formed C-H in ethylcyclohexane (CCC1CCCCC1) 414.4, C-H in propane (CCC) 411.8; ΔH 793.3 - 826.2 = -32.9 kJ/mol

C=CC(OC(C)=O)P(C)C + hydrogen fluoride (F) → fluoromethane (CF) + C=CC(OC=O)P(C)C; broken C-C in C=CC(OC(C)=O)P(C)C 392.9, F-H in hydrogen fluoride (F) 570.3; formed C-F in fluoromethane (CF) 461.5, C-H in C=CC(OC=O)P(C)C 412.1; ΔH 963.2 - 873.6 = 89.6 kJ/mol